Heats of reaction (calculated, isolated molecules, 298.15 K, ±3 kJ/mol):

reaction	ΔH (kJ/mol)	ΔG (kJ/mol)
O=[N+]([O-])C1CN1c1ccncc1 + nitric acid, O[N+](=O)[O-] = O=[N+]([O-])c1cnccc1N1CC1[N+](=O)[O-] + water, O	-104	-94
O=[N+]([O-])C1CN1c1ccncc1 + chlorine, ClCl = O=[N+]([O-])C1CN1c1ccnc(Cl)c1 + hydrogen chloride, Cl	-124	-119
O=[N+]([O-])N1CC1 + chlorine, ClCl = O=[N+]([O-])N1CC1Cl + hydrogen chloride, Cl	-111	-109
O=[N+]([O-])N1CC1C1CCC1 + hydrogen, [H][H] = CCC(C)C1CN1[N+](=O)[O-]	-147	-117
O=[N+]([O-])N1CC1C1CCC1 + hydrogen, [H][H] = CCCCC1CN1[N+](=O)[O-]	-139	-111
O=[N+]([O-])c1ccc(N2CC2)cc1 + nitric acid, O[N+](=O)[O-] = O=[N+]([O-])c1ccc(N2CC2)cc1[N+](=O)[O-] + water, O	-80	-74
O=[N+]([O-])c1ccc(N2CC2)cc1 + nitric acid, O[N+](=O)[O-] = O=[N+]([O-])c1ccc(N2CC2)c([N+](=O)[O-])c1 + water, O	-98	-90
OB(O)N1CC1 + chlorine, ClCl = OB(O)N1CC1Cl + hydrogen chloride, Cl	-130	-128
OCC1CN1OC(F)(F)F + methane, C = CC1CN1OC(F)(F)F + methanol, CO	24	15
OCC1CN1OC(F)(F)F + chlorine, ClCl = OCC1(Cl)CN1OC(F)(F)F + hydrogen chloride, Cl	-113	-109
OCCC1CN1C(F)(F)F + chlorine, ClCl = OC(Cl)CC1CN1C(F)(F)F + hydrogen chloride, Cl	-144	-140
OCCC1CN1C(F)(F)F + chlorine, ClCl = OCC(Cl)C1CN1C(F)(F)F + hydrogen chloride, Cl	-126	-125
OCN1CC1C(F)(F)F + chlorine, ClCl = OCN1CC1(Cl)C(F)(F)F + hydrogen chloride, Cl	-108	-103
OCN1CC1C(F)(F)F + methane, C = CC1CN1CO + fluoroform, FC(F)F	24	17